**Bonds broken and formed (computed, isolated molecules, 298.15 K, bond dissociation enthalpies in kJ/mol, ±3 kJ/mol)**

O=C(O)C(Cc1ccc(Cl)cc1)C(F)F + N -> Nc1ccc(Cl)cc1 + CC(C(=O)O)C(F)F; broken C-C in O=C(O)C(Cc1ccc(Cl)cc1)C(F)F 439.2, N-H in N 448.6; formed C-N in Nc1ccc(Cl)cc1 437.1, C-H in CC(C(=O)O)C(F)F 431.6; ΔH 887.8 - 868.7 = 19.1 kJ/mol

CC(=O)c1ccc(-c2ccccc2)cn1 + F -> CF + O=Cc1ccc(-c2ccccc2)cn1; broken C-C in CC(=O)c1ccc(-c2ccccc2)cn1 370.5, F-H in F 570.3; formed C-F in CF 461.5, C-H in O=Cc1ccc(-c2ccccc2)cn1 390.7; ΔH 940.8 - 852.2 = 88.6 kJ/mol